**Reaction thermochemistry, computed (isolated molecules, 298.15 K, from a machine-learned potential, ±0.6 kcal/mol)**

| reaction | type | heat of reaction (kcal/mol) | ΔG (kcal/mol) |
| --- | --- | --- | --- |
| CC(C)CC(C)CC(C)C + ClCl = CC(C)CC(CCl)CC(C)C + Cl | chlorination of a saturated carbon | -27.5 | -26.9 |
| CC(C)CC(C)CC(C)C + C = CCC(C)C + CCCC(C)C | exchange of groups with methane | 3.9 | 0.9 |
| CC(C)CC(C)CC(C)C + C = CC + CC(C)CCCC(C)C | exchange of groups with methane | 3.8 | 2.5 |
| CC(C)CC(C)CC(C)C + ClCl = CC(C)CC(C)(Cl)CC(C)C + Cl | chlorination of a saturated carbon | -30.2 | -29.2 |
| CC(C)CC(C)CC(F)(F)F + ClCl = CC(CC(F)(F)F)CC(C)(C)Cl + Cl | chlorination of a saturated carbon | -31.9 | -30.7 |
| CC(C)CC(C)CC(F)(F)F + ClCl = CC(C)CC(CCl)CC(F)(F)F + Cl | chlorination of a saturated carbon | -28.5 | -27.8 |
| CC(C)CC(C)CC(F)(F)F + C = CC(C)CC(C)C + CC(F)(F)F | exchange of groups with methane | 0.9 | -0.5 |
| CC(C)CC(C)CC1CC1 + C = CC(C)C + CC(C)CC1CC1 | exchange of groups with methane | 1.8 | 0.0 |
| CC(C)CC(C)CC1CC1 + ClCl = CC(C)CC(C)CC1CC1Cl + Cl | chlorination of a saturated carbon | -28.9 | -28.3 |
| CC(C)CC(C)CC1CC1 + ClCl = CC(CCl)CC(C)CC1CC1 + Cl | chlorination of a saturated carbon | -29.2 | -28.3 |
| CC(C)CC(C)CC1CC1 + [H][H] = CC(C)CC(C)CC(C)C | opening of the three-membered ring with hydrogen | -37.3 | -29.2 |
| CC(C)CC(C)CC1CC1 + [H][H] = CCCCC(C)CC(C)C | opening of the three-membered ring with hydrogen | -35.7 | -28.1 |
| CC(C)CC(C)CC1CC1 + C = CC + CCCC(C)CC1CC1 | exchange of groups with methane | 4.3 | 2.7 |
| CC(C)CC(C)CCl + ClCl = CC(C)CC(C)(Cl)CCl + Cl | chlorination of a saturated carbon | -30.8 | -29.6 |
| CC(C)CC(C)CCl + C = CCC + CCC(C)CCl | exchange of groups with methane | 4.2 | 2.2 |
| CC(C)CC(C)CCl + ClCl = CC(CCl)CC(C)CCl + Cl | chlorination of a saturated carbon | -28.4 | -28.1 |
| CC(C)CC(C)CCl + O = CC(C)CC(C)CO + Cl | exchange of chlorine for hydroxyl | 7.0 | 7.1 |
| CC(C)CC(C)CCl + C = CCC(C)C + CCCCl | exchange of groups with methane | 4.4 | 1.8 |
| CC(C)CC(C)CCl = C=C(C)CC(C)C + Cl | loss of hydrogen chloride | 12.6 | 1.6 |
| CC(C)CC(C)CF + ClCl = CC(C)C(Cl)C(C)CF + Cl | chlorination of a saturated carbon | -30.9 | -29.8 |
| CC(C)CC(C)CF + ClCl = CC(C)CC(C)C(F)Cl + Cl | chlorination of a saturated carbon | -31.7 | -30.8 |
| CC(C)CC(C)CF + C = CCC(C)C + CCCF | exchange of groups with methane | 4.0 | 1.7 |
| CC(C)CC(C)CS + ClCl = CC(CS)CC(C)CCl + Cl | chlorination of a saturated carbon | -29.0 | -28.3 |
| CC(C)CC(C)CS + C = CC(C)CC(C)C + CS | exchange of groups with methane | 3.9 | 2.0 |
| CC(C)CC(C)CS + ClCl = CC(C)C(Cl)C(C)CS + Cl | chlorination of a saturated carbon | -31.9 | -30.9 |
| CC(C)CC(C)C[N+](=O)[O-] + C = CC(C)CC(C)C + C[N+](=O)[O-] | exchange of groups with methane | 5.4 | 3.0 |
| CC(C)CC(C)C[N+](=O)[O-] + ClCl = CC(C)C(Cl)C(C)C[N+](=O)[O-] + Cl | chlorination of a saturated carbon | -30.3 | -29.3 |
| CC(C)CC(C)C[N+](=O)[O-] + 3 [H][H] = CC(C)CC(C)CN + 2 O | reduction of the nitro group with hydrogen | -101.5 | -98.3 |
| CC(C)CC(C)C[N+](=O)[O-] + C = CCC + CCC(C)C[N+](=O)[O-] | exchange of groups with methane | 4.3 | 2.1 |
| CC(C)CC(C)C[N+](=O)[O-] + ClCl = CC(C)CC(C)C(Cl)[N+](=O)[O-] + Cl | chlorination of a saturated carbon | -25.7 | -24.7 |
| CC(CBr)CBr + C = CBr + CC(C)CBr | exchange of groups with methane | 4.4 | 2.8 |
| CC(CBr)CBr + C = CCBr + CCCBr | exchange of groups with methane | 4.5 | 1.9 |
| CC(CBr)CBr + ClCl = CC(CBr)C(Cl)Br + Cl | chlorination of a saturated carbon | -26.3 | -25.6 |
| CC(CBr)CBr + Cl = CC(CCl)CBr + Br | exchange of bromine for chlorine | 2.2 | 2.0 |
| CC(CBr)CBr + ClCl = ClCC(CBr)CBr + Cl | chlorination of a saturated carbon | -27.4 | -26.8 |
| CC(CBr)CBr = C=C(C)CBr + Br | loss of hydrogen bromide | 15.7 | 4.5 |
| CC(CBr)CBr + N = CC(CN)CBr + Br | exchange of bromine for amino | 5.3 | 5.6 |
| CC(CBr)CC(=O)O + Cl = CC(CCl)CC(=O)O + Br | exchange of bromine for chlorine | 2.2 | 2.1 |
| CC(CBr)CC(=O)O + ClCl = CC(Cl)(CBr)CC(=O)O + Cl | chlorination of a saturated carbon | -29.9 | -28.9 |
| CC(CBr)CC(=O)O + CN = CNC(=O)CC(C)CBr + O | condensation of the acid with methylamine | -7.1 | -6.5 |
| CC(CBr)CC(=O)O + CO = COC(=O)CC(C)CBr + O | esterification with methanol | -5.0 | -3.6 |
| CC(CBr)CC(=O)O = C=C(C)CC(=O)O + Br | loss of hydrogen bromide | 16.7 | 5.6 |
| CC(CBr)CC(=O)O + C = CCC(C)CBr + O=CO | exchange of groups with methane | 10.5 | 8.4 |
| CC(CBr)CC(=O)O = CC(C)CBr + O=C=O | loss of carbon dioxide | -6.1 | -17.1 |
| CC(CBr)CC(=O)O + C = CC + O=C(O)CCCBr | exchange of groups with methane | 4.3 | 3.1 |
| CC(CBr)CC(C)(C)C + N = CC(CN)CC(C)(C)C + Br | exchange of bromine for amino | 6.4 | 6.8 |
| CC(CBr)CC(C)(C)C + ClCl = CC(CBr)CC(C)(C)CCl + Cl | chlorination of a saturated carbon | -28.8 | -28.1 |
| CC(CBr)CC(C)(C)C + Cl = CC(CCl)CC(C)(C)C + Br | exchange of bromine for chlorine | 2.3 | 2.1 |
| CC(CBr)CC(C)(C)C + C = CCBr + CCCC(C)(C)C | exchange of groups with methane | 3.0 | 0.0 |
| CC(CBr)CC(C)(C)C + ClCl = CC(C)(C)CC(C)(Cl)CBr + Cl | chlorination of a saturated carbon | -29.5 | -28.3 |
| CC(CBr)CC(C)(C)C = C=C(C)CC(C)(C)C + Br | loss of hydrogen bromide | 14.3 | 3.5 |
| CC(CBr)CC(C)(C)C + C = CC + CC(C)CC(C)CBr | exchange of groups with methane | 2.9 | 1.5 |
| CC(CBr)CC(N)=O + ClCl = CC(CBr)C(Cl)C(N)=O + Cl | chlorination of a saturated carbon | -27.8 | -26.9 |
| CC(CBr)CC(N)=O = C=C(C)CC(N)=O + Br | loss of hydrogen bromide | 16.1 | 4.8 |
| CC(CBr)CC(N)=O + C = CCC(C)CBr + NC=O | exchange of groups with methane | 10.0 | 7.5 |
| CC(CBr)CC(N)=O + Cl = CC(CCl)CC(N)=O + Br | exchange of bromine for chlorine | 2.4 | 2.0 |
| CC(CBr)CC(N)=O + ClCl = CC(Cl)(CBr)CC(N)=O + Cl | chlorination of a saturated carbon | -30.0 | -29.1 |
| CC(CBr)CC(N)=O + O = CC(CBr)CC(=O)O + N | hydrolysis of the C(=O)-N bond | 1.2 | 1.3 |
| CC(CBr)CC(N)=O + N = CC(CN)CC(N)=O + Br | exchange of bromine for amino | 5.2 | 6.4 |
| CC(CBr)CC(N)=O + C = CCC(N)=O + CCCBr | exchange of groups with methane | 5.7 | 2.2 |
| CC(CBr)CC1CC1 + C = CCC1CC1 + CCCBr | exchange of groups with methane | 5.0 | 2.3 |
| CC(CBr)CC1CC1 = C=C(C)CC1CC1 + Br | loss of hydrogen bromide | 15.9 | 4.8 |
| CC(CBr)CC1CC1 + ClCl = CC(CC1CC1)C(Cl)Br + Cl | chlorination of a saturated carbon | -26.9 | -26.2 |
| CC(CBr)CC1CC1 + [H][H] = CCCCC(C)CBr | opening of the three-membered ring with hydrogen | -35.0 | -27.9 |
| CC(CBr)CC1CC1 + ClCl = ClCC(CBr)CC1CC1 + Cl | chlorination of a saturated carbon | -28.7 | -28.1 |
| CC(CBr)CC1CC1 + C = BrCCCC1CC1 + CC | exchange of groups with methane | 4.5 | 3.4 |
| CC(CBr)CC1CC1 + Cl = CC(CCl)CC1CC1 + Br | exchange of bromine for chlorine | 2.3 | 2.2 |
| CC(CBr)CC1CC1 + N = CC(CN)CC1CC1 + Br | exchange of bromine for amino | 6.9 | 7.0 |